Molecules relaxed and distorted: calculated positions (Å); atoms in the order of the SMILES, hydrogens last

## O=C(O)C(=O)CC(=O)C1CCC1

999 meV higher:
atom  x (Å)   y (Å)   z (Å)
O1    2.249   1.243   -0.011
C2    1.936   1.954   -0.925
O3    2.796   2.525   -1.761
C4    0.473   2.317   -1.223
O5    0.241   3.122   -2.094
C6    -0.553  1.619   -0.386
C7    -0.521  0.127   -0.707
O8    -0.074  -0.252  -1.766
C9    -1.031  -0.790  0.357
C10   -0.073  -0.990  1.570
C11   -0.462  -2.485  1.555
C12   -0.978  -2.305  0.109
H13   2.269   3.053   -2.383
H14   -0.278  1.817   0.991
H15   -1.540  2.016   -0.619
H16   -2.010  -0.449  0.699
H17   -0.281  -0.417  2.471
H18   0.963   -0.832  1.273
H19   0.333   -3.206  1.719
H20   -1.277  -2.688  2.248
H21   -0.213  -2.534  -0.630
H22   -1.905  -2.799  -0.167

Relaxed:
atom  x (Å)   y (Å)   z (Å)
O1    2.249   1.243   -0.011
C2    1.936   1.954   -0.925
O3    2.796   2.525   -1.761
C4    0.473   2.317   -1.223
O5    0.241   3.122   -2.094
C6    -0.553  1.619   -0.386
C7    -0.521  0.127   -0.707
O8    -0.074  -0.252  -1.766
C9    -1.031  -0.790  0.357
C10   -0.073  -0.990  1.570
C11   -0.462  -2.485  1.555
C12   -0.978  -2.305  0.109
H13   2.269   3.053   -2.383
H14   -0.342  1.771   0.673
H15   -1.540  2.016   -0.619
H16   -2.010  -0.449  0.699
H17   -0.281  -0.417  2.471
H18   0.963   -0.832  1.273
H19   0.333   -3.206  1.719
H20   -1.277  -2.688  2.248
H21   -0.213  -2.534  -0.630
H22   -1.905  -2.799  -0.167

## C=CCCC(=O)O[C@H](C)Cc1ccccc1

Relaxed:
atom  x (Å)   y (Å)   z (Å)
C1    0.581   -3.038  1.897
C2    0.084   -2.775  3.105
C3    -1.280  -2.229  3.405
C4    -2.125  -1.909  2.179
C5    -1.570  -0.726  1.426
O6    -1.214  0.300   1.950
O7    -1.536  -0.942  0.101
C8    -0.987  0.134   -0.697
C9    -1.510  -0.067  -2.099
C10   0.536   0.092   -0.610
C11   1.155   1.308   -1.242
C12   1.757   1.250   -2.497
C13   2.293   2.394   -3.083
C14   2.227   3.612   -2.418
C15   1.630   3.680   -1.163
C16   1.099   2.536   -0.580
H17   1.582   -3.428  1.787
H18   0.015   -2.877  0.989
H19   0.708   -2.958  3.973
H20   -1.172  -1.320  3.998
H21   -1.816  -2.943  4.034
H22   -3.129  -1.628  2.499
H23   -2.215  -2.763  1.512
H24   -1.346  1.074   -0.278
H25   -1.172  -1.024  -2.497
H26   -2.598  -0.050  -2.111
H27   -1.140  0.727   -2.745
H28   0.891   -0.817  -1.099
H29   0.818   0.040   0.442
H30   1.810   0.303   -3.019
H31   2.760   2.331   -4.055
H32   2.643   4.501   -2.870
H33   1.581   4.624   -0.637
H34   0.641   2.587   0.400

3903 meV higher:
atom  x (Å)   y (Å)   z (Å)
C1    0.581   -3.038  1.897
C2    0.084   -2.775  3.105
C3    -1.280  -2.229  3.405
C4    -2.125  -1.909  2.179
C5    -1.677  -1.034  1.270
O6    -1.214  0.300   1.950
O7    -1.536  -0.942  0.101
C8    -0.987  0.134   -0.697
C9    -1.510  -0.067  -2.099
C10   0.536   0.092   -0.610
C11   1.155   1.308   -1.242
C12   1.757   1.250   -2.497
C13   2.293   2.394   -3.083
C14   2.227   3.612   -2.418
C15   1.630   3.680   -1.163
C16   1.099   2.536   -0.580
H17   1.582   -3.428  1.787
H18   0.015   -2.877  0.989
H19   0.708   -2.958  3.973
H20   -1.172  -1.320  3.998
H21   -1.816  -2.943  4.034
H22   -3.129  -1.628  2.499
H23   -2.215  -2.763  1.512
H24   -1.346  1.074   -0.278
H25   -1.172  -1.024  -2.497
H26   -2.598  -0.050  -2.111
H27   -1.140  0.727   -2.745
H28   0.891   -0.817  -1.099
H29   0.818   0.040   0.442
H30   1.810   0.303   -3.019
H31   2.760   2.331   -4.055
H32   2.643   4.501   -2.870
H33   1.581   4.624   -0.637
H34   0.641   2.587   0.400

## [N-]=[N+]=NCCl

Relaxed:
atom  x (Å)   y (Å)   z (Å)
N1    -0.900  1.567   -1.693
N2    -0.271  1.146   -0.854
N3    0.464   0.823   0.092
C4    0.357   -0.568  0.463
Cl5   -1.260  -0.991  1.112
H6    1.075   -0.739  1.254
H7    0.534   -1.236  -0.375

1071 meV higher:
atom  x (Å)   y (Å)   z (Å)
N1    -0.993  1.485   -1.739
N2    -0.268  1.193   -0.904
N3    0.485   0.830   0.147
C4    0.436   -0.554  0.541
Cl5   -1.334  -1.059  1.123
H6    0.944   -0.665  1.339
H7    0.640   -1.228  -0.422

## C=C[C@H](CCl)OC/C=C/N

Relaxed:
atom  x (Å)   y (Å)   z (Å)
C1    1.558   1.245   1.345
C2    0.535   0.503   1.763
C3    -0.749  0.370   0.997
C4    -1.929  0.996   1.712
Cl5   -2.203  0.306   3.336
O6    -1.087  -0.980  0.753
C7    -0.175  -1.655  -0.116
C8    -0.185  -1.121  -1.508
C9    0.885   -0.527  -2.046
N10   0.947   0.075   -3.298
H11   2.462   1.341   1.930
H12   1.509   1.786   0.408
H13   0.590   -0.043  2.697
H14   -0.646  0.910   0.047
H15   -2.836  0.821   1.141
H16   -1.765  2.060   1.845
H17   -0.507  -2.692  -0.087
H18   0.839   -1.608  0.292
H19   -1.106  -1.207  -2.075
H20   1.795   -0.432  -1.464
H21   1.852   0.053   -3.734
H22   0.219   -0.203  -3.937

10543 meV higher:
atom  x (Å)   y (Å)   z (Å)
C1    1.602   1.204   1.486
C2    0.465   0.421   1.876
C3    -0.749  0.301   1.061
C4    -1.971  1.205   1.635
Cl5   -2.158  0.286   3.232
O6    -0.979  -0.968  0.693
C7    -0.270  -1.746  -0.282
C8    -0.202  -1.226  -1.478
C9    0.988   -0.490  -2.063
N10   1.043   0.296   -3.240
H11   2.394   1.212   2.118
H12   1.402   1.791   0.371
H13   0.679   0.119   2.589
H14   -0.596  0.940   0.116
H15   -2.769  0.888   1.000
H16   -1.716  2.070   1.886
H17   -0.460  -2.510  -0.120
H18   0.790   -1.637  0.264
H19   -1.113  -1.295  -2.037
H20   1.745   -0.463  -1.452
H21   1.835   0.156   -3.755
H22   0.236   -0.271  -3.933

## O=P(O)(O)O/C=C\c1ccc(F)cc1

997 meV higher:
atom  x (Å)   y (Å)   z (Å)
O1    2.698   3.406   -0.186
P2    1.928   2.469   -1.071
O3    2.891   1.400   -1.859
O4    1.090   3.191   -2.155
O5    0.937   1.533   -0.331
C6    1.189   1.006   0.843
C7    0.535   -0.034  1.431
C8    -0.450  -0.856  0.861
C9    -1.036  -1.883  1.677
C10   -2.097  -2.687  1.205
C11   -2.499  -2.457  -0.050
F12   -3.532  -3.253  -0.539
C13   -2.071  -1.521  -0.876
C14   -1.000  -0.731  -0.424
H15   3.692   1.866   -2.005
H16   0.748   3.981   -1.899
H17   2.014   1.531   1.355
H18   0.872   -0.288  2.393
H19   -0.596  -2.078  2.646
H20   -2.468  -3.430  1.844
H21   -2.416  -1.364  -1.853
H22   -0.621  0.069   -1.097

Relaxed:
atom  x (Å)   y (Å)   z (Å)
O1    2.679   3.431   -0.170
P2    1.973   2.504   -1.040
O3    2.869   1.490   -1.844
O4    1.082   3.143   -2.169
O5    0.940   1.537   -0.333
C6    1.242   1.010   0.912
C7    0.590   -0.038  1.419
C8    -0.484  -0.851  0.852
C9    -1.012  -1.873  1.649
C10   -2.035  -2.697  1.198
C11   -2.529  -2.487  -0.075
F12   -3.516  -3.276  -0.528
C13   -2.036  -1.492  -0.900
C14   -1.015  -0.675  -0.435
H15   3.749   1.842   -2.004
H16   0.709   3.985   -1.892
H17   2.014   1.538   1.451
H18   0.914   -0.315  2.414
H19   -0.614  -2.024  2.644
H20   -2.444  -3.484  1.812
H21   -2.449  -1.365  -1.889
H22   -0.629  0.100   -1.076

## N#CCCC(=O)C[C@H](O)C1CC1

327 meV higher:
atom  x (Å)   y (Å)   z (Å)
N1    -5.892  0.891   -0.170
C2    -4.882  0.496   -0.569
C3    -3.589  0.008   -1.044
C4    -2.500  0.235   -0.003
C5    -1.152  -0.257  -0.482
O6    -1.023  -0.755  -1.582
C7    0.002   -0.102  0.475
C8    1.347   -0.483  -0.132
O9    1.361   -1.850  -0.502
C10   2.460   -0.252  0.843
C11   3.842   -0.020  0.314
C12   3.041   1.082   0.829
H13   -3.673  -1.051  -1.280
H14   -3.337  0.516   -1.972
H15   -2.739  -0.274  0.932
H16   -2.414  1.294   0.246
H17   -0.196  -0.733  1.347
H18   0.021   0.930   0.835
H19   1.523   0.145   -1.015
H20   0.697   -1.948  -1.192
H21   2.375   -0.813  1.764
H22   3.962   -0.027  -0.758
H23   4.671   -0.428  0.871
H24   2.688   1.877   0.256
H25   3.377   1.481   1.894

Relaxed:
atom  x (Å)   y (Å)   z (Å)
N1    -5.892  0.891   -0.170
C2    -4.882  0.496   -0.569
C3    -3.589  0.008   -1.044
C4    -2.500  0.235   -0.003
C5    -1.152  -0.257  -0.482
O6    -1.023  -0.755  -1.582
C7    0.002   -0.102  0.475
C8    1.347   -0.483  -0.132
O9    1.361   -1.850  -0.502
C10   2.460   -0.252  0.843
C11   3.842   -0.020  0.314
C12   3.071   1.118   0.925
H13   -3.673  -1.051  -1.280
H14   -3.337  0.516   -1.972
H15   -2.739  -0.274  0.932
H16   -2.414  1.294   0.246
H17   -0.196  -0.733  1.347
H18   0.021   0.930   0.835
H19   1.523   0.145   -1.015
H20   0.697   -1.948  -1.192
H21   2.375   -0.813  1.764
H22   3.962   -0.027  -0.758
H23   4.671   -0.428  0.871
H24   2.688   1.877   0.256
H25   3.377   1.481   1.894